**Computed enthalpies of homolysis (isolated molecules, 298.15 K, some bonds left out, machine-learned potential, ±0.4 kcal/mol)**

**FC(F)(F)C1CCCN1**

bond: radicals formed; enthalpy of homolysis (kcal/mol)
C-F: [F] + F[C](F)C1CCCN1; 127.7
C-C: F[C](F)F + [CH]1CCCN1; 92.9
C-H: FC(F)(F)[C]1CCCN1 + [H]; 90.1
C-H: FC(F)(F)C1[CH]CCN1 + [H]; 98.2
C-H: FC(F)(F)C1C[CH]CN1 + [H]; 97.9
C-H: FC(F)(F)C1CC[CH]N1 + [H]; 92.0
N-H: FC(F)(F)C1CCC[N]1 + [H]; 94.3

**FCCl**

C-F: [F] + [CH2]Cl; 109.7
C-Cl: [CH2]F + [Cl]; 84.9
C-H: F[CH]Cl + [H]; 98.9

**CP[N+](=O)[O-]**

C-P: [CH3] + O=[N+]([O-])[PH]; 77.3
C-H: [CH2]P[N+](=O)[O-] + [H]; 99.7
P-H: C[P][N+](=O)[O-] + [H]; 80.3
N-P: C[PH] + O=[N+][O-]; 46.6

**CC(OO)c1ccco1**

C-O: C[CH]c1ccco1 + [O]O; 55.9
O-O: CC([O])c1ccco1 + [OH]; 46.2
C-H: [CH2]C(OO)c1ccco1 + [H]; 103.4
O-H: CC(O[O])c1ccco1 + [H]; 86.3
C-H: CC(OO)c1[c]cco1 + [H]; 120.2
C-H: CC(OO)c1c[c]co1 + [H]; 120.0
C-H: CC(OO)c1cc[c]o1 + [H]; 119.7